# Bonds broken and formed, computed (isolated molecules, 298.15 K, bond dissociation enthalpies in kcal/mol, from a machine-learned potential, ±0.6 kcal/mol)

CC(=O)OC1CC1c1ccc([N+](=O)[O-])cc1 + chlorine, ClCl → hydrogen chloride, Cl + CC(=O)OC1CC1c1ccc([N+](=O)[O-])c(Cl)c1
Broken: H-C in CC(=O)OC1CC1c1ccc([N+](=O)[O-])cc1 115.3, Cl-Cl in chlorine, ClCl 57.8
Formed: H-Cl in hydrogen chloride, Cl 103.0, C-Cl in CC(=O)OC1CC1c1ccc([N+](=O)[O-])c(Cl)c1 92.3
ΔH = 173.1 - 195.3 = -22.2 kcal/mol

tert-butylcyclopropane, CC(C)(C)C1CC1 + water, O → CC(C)(O)C1CC1 + methane, C
Broken: C-C in tert-butylcyclopropane, CC(C)(C)C1CC1 85.2, O-H in water, O 118.6
Formed: C-O in CC(C)(O)C1CC1 94.8, C-H in methane, C 104.7
ΔH = 203.8 - 199.5 = 4.3 kcal/mol